**Conformers, computed (gas phase, atoms numbered as in the SMILES, hydrogens last, from a machine-learned potential, ±0.004 eV)**

**CS[C@H]1CNCC[C@]1(/C=N\c1ccccc1)[C@@H](C)c1ccccc1**

conformer,shape,energy above the lowest (eV)
1,C1-S2-C3-C4 80°; C7-C8-C9-N10 -13°; C9-N10-C11-C12 -72°; C7-C8-C17-C18 -68°; C8-C17-C19-C20 -85°; S2 on C3 equatorial; C9 on C8 axial; C17 on C8 equatorial,0.000
2,C1-S2-C3-C4 62°; C7-C8-C9-N10 -17°; C9-N10-C11-C12 -91°; C7-C8-C17-C18 -65°; C8-C17-C19-C20 -82°,0.261
3,C1-S2-C3-C4 73°; C7-C8-C9-N10 -50°; C9-N10-C11-C12 -82°; C7-C8-C17-C18 163°; C8-C17-C19-C20 93°,0.268
4,C1-S2-C3-C4 -57°; C7-C8-C9-N10 -11°; C9-N10-C11-C12 -79°; C7-C8-C17-C18 -64°; C8-C17-C19-C20 -84°,0.290

**CS[C@H]1CNCC[C@H]1CNc1nnc2nnncc2n1**

conformer,shape,energy above the lowest (eV)
1,C1-S2-C3-C4 74°; C7-C8-C9-N10 172°; C8-C9-N10-C11 77°; C9-N10-C11-N12 -175°; S2 on C3 axial; C9 on C8 equatorial,0.000
2,C1-S2-C3-C4 140°; C7-C8-C9-N10 -171°; C8-C9-N10-C11 -156°; C9-N10-C11-N12 -176°; S2 on C3 axial; C9 on C8 equatorial,0.106
3,C1-S2-C3-C4 177°; C7-C8-C9-N10 -61°; C8-C9-N10-C11 -79°; C9-N10-C11-N12 179°; S2 on C3 equatorial; C9 on C8 axial,0.112
4,C1-S2-C3-C4 134°; C7-C8-C9-N10 -61°; C8-C9-N10-C11 -78°; C9-N10-C11-N12 178°; S2 on C3 axial; C9 on C8 equatorial,0.113
5,C1-S2-C3-C4 74°; C7-C8-C9-N10 -64°; C8-C9-N10-C11 -81°; C9-N10-C11-N12 179°; S2 on C3 equatorial; C9 on C8 axial,0.157

**CS[C@H]1CNCC[C@@H]1CNc1nnc2nnncc2n1**

conformer,shape,energy above the lowest (eV)
1,C1-S2-C3-C4 -66°; C7-C8-C9-N10 155°; C8-C9-N10-C11 -78°; C9-N10-C11-N12 170°; S2 on C3 equatorial; C9 on C8 equatorial,0.000
2,C1-S2-C3-C4 72°; C7-C8-C9-N10 63°; C8-C9-N10-C11 80°; C9-N10-C11-N12 -178°; S2 on C3 equatorial; C9 on C8 equatorial,0.056
3,C1-S2-C3-C4 72°; C7-C8-C9-N10 60°; C8-C9-N10-C11 -101°; C9-N10-C11-N12 180°; S2 on C3 equatorial; C9 on C8 equatorial,0.063
4,C1-S2-C3-C4 74°; C7-C8-C9-N10 65°; C8-C9-N10-C11 -158°; C9-N10-C11-N12 -176°; S2 on C3 equatorial; C9 on C8 equatorial,0.106

**CS[C@H]1CNCCC[C@H](C)C1**

conformer,shape,energy above the lowest (eV)
1,C1-S2-C3-C4 163°,0.000
2,C1-S2-C3-C4 66°,0.030
3,C1-S2-C3-C4 160°,0.031
4,C1-S2-C3-C4 69°,0.038
5,C1-S2-C3-C4 -69°,0.077

**CS[C@H]1CNc2cnccc2C1**

conformer,shape,energy above the lowest (eV)
1,C1-S2-C3-C4 75°,0.000
2,C1-S2-C3-C4 173°,0.030
3,C1-S2-C3-C4 -57°,0.047
4,C1-S2-C3-C4 -82°,0.070
5,C1-S2-C3-C4 70°,0.074

**CS[C@H]1CO[C@H](Cc2cnon2)C[C@@H]1C(F)(F)F**

conformer,shape,energy above the lowest (eV)
1,C1-S2-C3-C4 138°; O5-C6-C7-C8 62°; C6-C7-C8-C9 -67°; C13-C14-C15-F16 -71°; S2 on C3 equatorial; C7 on C6 equatorial; C15 on C14 equatorial,0.000
2,C1-S2-C3-C4 -75°; O5-C6-C7-C8 62°; C6-C7-C8-C9 -67°; C13-C14-C15-F16 164°; S2 on C3 equatorial; C7 on C6 equatorial; C15 on C14 equatorial,0.009
3,C1-S2-C3-C4 76°; O5-C6-C7-C8 62°; C6-C7-C8-C9 -67°; C13-C14-C15-F16 -75°; S2 on C3 equatorial; C7 on C6 equatorial; C15 on C14 equatorial,0.011
4,C1-S2-C3-C4 76°; O5-C6-C7-C8 -62°; C6-C7-C8-C9 66°; C13-C14-C15-F16 45°; S2 on C3 equatorial; C7 on C6 equatorial; C15 on C14 equatorial,0.015
5,C1-S2-C3-C4 -76°; O5-C6-C7-C8 -62°; C6-C7-C8-C9 67°; C13-C14-C15-F16 -74°; S2 on C3 equatorial; C7 on C6 equatorial; C15 on C14 equatorial,0.019